# Enthalpies of isomers of C13H15NO4, computed (isolated molecules, 298.15 K, from a machine-learned potential, ±1.2 kJ/mol)

{"isomer": "COc1ccc(C(=O)/C=C/[C@H](O)NC(C)=O)cc1", "enthalpy_above_the_lowest_of_these_kj_per_mol": 0.0}
{"isomer": "COc1ccc(C(=O)/C=C\\[C@H](O)NC(C)=O)cc1", "enthalpy_above_the_lowest_of_these_kj_per_mol": 2.3}